Conformers, computed (gas phase, atoms numbered as in the SMILES, hydrogens last, ±0.1 kcal/mol)

C[C@@H]1C(=O)NC(=O)[C@@H]1S(C)(=O)=O:

{"conformer": "1", "shape": "C6-C8-S9-C10 61°", "relative_energy_kcal_per_mol": 0.00}
{"conformer": "2", "shape": "C6-C8-S9-C10 -42°", "relative_energy_kcal_per_mol": 3.99}
{"conformer": "3", "shape": "C6-C8-S9-C10 -54°", "relative_energy_kcal_per_mol": 4.90}
{"conformer": "4", "shape": "C6-C8-S9-C10 168°", "relative_energy_kcal_per_mol": 5.25}
{"conformer": "5", "shape": "C6-C8-S9-C10 180°", "relative_energy_kcal_per_mol": 6.89}

C/N=C(/Cc1ccco1)c1ccc(C#N)cc1:

{"conformer": "1", "shape": "N2-C3-C4-C5 -124°; C3-C4-C5-C6 -114°; N2-C3-C10-C11 -76°", "relative_energy_kcal_per_mol": 0.00}
{"conformer": "2", "shape": "N2-C3-C4-C5 126°; C3-C4-C5-C6 114°; N2-C3-C10-C11 -89°", "relative_energy_kcal_per_mol": 0.14}
{"conformer": "3", "shape": "N2-C3-C4-C5 125°; C3-C4-C5-C6 119°; N2-C3-C10-C11 108°", "relative_energy_kcal_per_mol": 0.21}
{"conformer": "4", "shape": "N2-C3-C4-C5 -121°; C3-C4-C5-C6 84°; N2-C3-C10-C11 -107°", "relative_energy_kcal_per_mol": 0.53}

CCO[C@@H]1N(C)c2c(N)nc(NO)nc2[C@]1(O)Cl:

{"conformer": "1", "shape": "C1-C2-O3-C4 -180°; C2-O3-C4-N5 -168°; C7-C8-N9-H28 164°; N10-C11-N12-O13 -19°; C11-N12-O13-H31 13°; hydrogen bond O13-H···N10 1.95 Å", "relative_energy_kcal_per_mol": 0.00}
{"conformer": "2", "shape": "C1-C2-O3-C4 -179°; C2-O3-C4-N5 -70°; C7-C8-N9-H28 -166°; N10-C11-N12-O13 -163°; C11-N12-O13-H31 -8°; hydrogen bond O13-H···N14 1.94 Å", "relative_energy_kcal_per_mol": 0.78}
{"conformer": "3", "shape": "C1-C2-O3-C4 -85°; C2-O3-C4-N5 -86°; C7-C8-N9-H28 22°; N10-C11-N12-O13 -164°; C11-N12-O13-H31 -9°; hydrogen bond O13-H···N14 1.95 Å", "relative_energy_kcal_per_mol": 1.41}
{"conformer": "4", "shape": "C1-C2-O3-C4 179°; C2-O3-C4-N5 -70°; C7-C8-N9-H28 -164°; N10-C11-N12-O13 -36°; C11-N12-O13-H31 100°", "relative_energy_kcal_per_mol": 1.74}

N#C/C=C/[C@@H]1CO1:

{"conformer": "1", "shape": "C3-C4-C5-C6 69°", "relative_energy_kcal_per_mol": 0.00}
{"conformer": "2", "shape": "C3-C4-C5-C6 -150°", "relative_energy_kcal_per_mol": 0.23}

O=C[C@@H]1C(=O)N[C@@H]1F:

{"conformer": "1", "shape": "O1-C2-C3-C4 -127°", "relative_energy_kcal_per_mol": 0.00}
{"conformer": "2", "shape": "O1-C2-C3-C4 -5°", "relative_energy_kcal_per_mol": 1.72}

C=CC(Cc1ccncc1)(OC)OC:

{"conformer": "1", "shape": "C1-C2-C3-C4 112°; C2-C3-C4-C5 50°; C3-C4-C5-C6 -104°; C2-C3-O11-C12 58°; C2-C3-O13-C14 179°", "relative_energy_kcal_per_mol": 0.00}
{"conformer": "2", "shape": "C1-C2-C3-C4 -119°; C2-C3-C4-C5 53°; C3-C4-C5-C6 62°; C2-C3-O11-C12 -62°; C2-C3-O13-C14 177°", "relative_energy_kcal_per_mol": 0.64}
{"conformer": "3", "shape": "C1-C2-C3-C4 85°; C2-C3-C4-C5 49°; C3-C4-C5-C6 63°; C2-C3-O11-C12 -180°; C2-C3-O13-C14 -66°", "relative_energy_kcal_per_mol": 1.32}
{"conformer": "4", "shape": "C1-C2-C3-C4 -116°; C2-C3-C4-C5 -173°; C3-C4-C5-C6 66°; C2-C3-O11-C12 174°; C2-C3-O13-C14 -61°", "relative_energy_kcal_per_mol": 2.17}
{"conformer": "5", "shape": "C1-C2-C3-C4 120°; C2-C3-C4-C5 -180°; C3-C4-C5-C6 103°; C2-C3-O11-C12 -156°; C2-C3-O13-C14 51°", "relative_energy_kcal_per_mol": 2.76}